(BaO)20 clusters by shape (from a machine-learned potential, ±1.7 kJ/mol), calculated

| shape | neighbours per atom | length × width × height (Å) | energy above the lowest of the shapes tried (kJ/mol) |
| --- | --- | --- | --- |
| stack of 4 rings of 10 atoms | 3.5 | 8.4 × 8.1 × 7.9 | 584 |
| stack of 5 rings of 8 atoms | 3.6 | 10.5 × 6.3 × 6.3 | 384 |
| block of 2 × 4 × 5 atoms | 4.1 | 10.6 × 8.0 × 2.9 | 0 |
| hollow cage | 3.0 | 11.1 × 10.2 × 6.3 | 545 |

Lowest (Å):
atom,x,y,z
Ba,0.141,0.407,0.552
O,0.313,0.401,3.057
Ba,0.111,0.280,5.728
O,0.318,0.407,8.401
Ba,0.155,0.422,10.908
O,0.318,2.893,0.541
Ba,0.017,2.978,3.108
O,0.309,2.866,5.725
Ba,0.021,2.983,8.342
O,0.335,2.908,10.908
Ba,0.037,5.591,0.424
O,0.196,5.677,3.034
Ba,-0.004,5.632,5.720
O,0.203,5.680,8.410
Ba,0.055,5.602,11.023
O,0.388,8.048,0.620
Ba,0.045,8.287,3.080
O,0.345,8.149,5.718
Ba,0.048,8.289,8.356
O,0.401,8.060,10.815
O,2.448,0.513,0.627
Ba,2.809,0.288,3.085
O,2.515,0.424,5.725
Ba,2.812,0.290,8.366
O,2.461,0.525,10.825
Ba,2.790,2.971,0.414
O,2.650,2.894,3.031
Ba,2.860,2.941,5.723
O,2.657,2.898,8.412
Ba,2.807,2.983,11.025
O,2.511,5.664,0.534
Ba,2.832,5.589,3.099
O,2.547,5.705,5.718
Ba,2.836,5.594,8.337
O,2.528,5.678,10.904
Ba,2.695,8.148,0.531
O,2.538,8.166,3.040
Ba,2.749,8.289,5.716
O,2.543,8.172,8.388
Ba,2.708,8.163,10.896

* * *

(CaS)15 clusters by shape (machine-learned potential, ±0.017 eV)

shape: stack of 5 rings of 6 atoms, stack of 3 rings of 10 atoms, block of 2 × 3 × 5 atoms
neighbours per atom: 3.6, 3.3, 3.9
length × width × height (Å): 10.9 × 5.7 × 4.9, 8.9 × 8.7 × 5.5, 11.1 × 5.6 × 3.0
energy above the lowest of the shapes tried (eV): 1.53, 5.21, 0.00

Lowest (Å):
atom,x,y,z
Ca,0.227,0.247,0.404
S,-0.074,0.045,3.022
Ca,0.162,0.153,5.727
S,-0.057,0.041,8.433
Ca,0.264,0.242,11.049
S,-0.094,2.867,0.175
Ca,0.016,2.865,2.987
S,-0.076,2.863,5.728
Ca,0.030,2.862,8.469
S,-0.059,2.861,11.282
Ca,0.237,5.485,0.405
S,-0.067,5.685,3.024
Ca,0.167,5.573,5.728
S,-0.053,5.683,8.435
Ca,0.268,5.480,11.051
S,2.809,0.144,0.283
Ca,2.710,0.149,2.985
S,2.877,0.037,5.718
Ca,2.728,0.148,8.450
S,2.847,0.142,11.152
Ca,2.734,2.861,0.292
S,2.862,2.860,3.009
Ca,2.795,2.861,5.719
S,2.875,2.860,8.429
Ca,2.769,2.859,11.146
S,2.819,5.578,0.286
Ca,2.718,5.573,2.988
S,2.881,5.683,5.720
Ca,2.732,5.572,8.453
S,2.851,5.576,11.154

* * *

(LiI)8 clusters by shape (±0.4 kcal/mol)

shape	neighbours per atom	length × width × height (Å)	energy above the lowest (kcal/mol)
stack of 2 rings of 8 atoms	3.0	6.5 × 6.5 × 3.4	6.7
irregular	3.2	7.5 × 5.4 × 3.6	0.0
hollow cage	3.0	7.1 × 4.7 × 4.7	0.7

Lowest (Å):
I 2.230 -0.570 -2.793
Li -0.288 -1.255 -2.077
Li 2.778 1.712 -1.499
I 0.116 -1.963 0.745
Li -1.858 0.035 0.854
I -0.966 2.257 2.113
I -2.171 -3.141 -2.727
Li 1.569 2.615 1.315
I -1.975 0.989 -1.922
Li -3.645 -1.133 -1.747
I 1.412 3.966 -1.055
I 3.644 0.965 0.981
Li -2.151 -3.195 -0.066
Li 2.467 -1.095 -0.192
I -4.079 -1.576 0.840
Li -0.969 2.983 -0.450

* * *

(NaCl)18 clusters by shape (±0.017 eV)

shape,neighbours per atom,length × width × height (Å),energy above the lowest of the shapes tried (eV)
block of 2 × 3 × 6 atoms,4.0,13.6 × 5.6 × 3.0,0.43
stack of 3 rings of 12 atoms,3.3,10.5 × 10.2 × 5.4,2.71
block of 3 × 3 × 4 atoms,4.2,8.3 × 5.7 × 5.7,0.00
stack of 6 rings of 6 atoms,3.7,13.5 × 5.6 × 4.9,0.97
hollow cage,3.0,11.0 × 9.7 × 7.3,2.84

Lowest (Å):
36
Na18Cl18
Na      0.140      0.138      0.202
Cl     -0.050     -0.058      2.768
Na      0.070      0.049      5.521
Cl      0.075      0.040      8.151
Cl     -0.056      2.728     -0.092
Na     -0.016      2.728      2.731
Cl     -0.090      2.725      5.392
Na      0.071      2.723      8.136
Na      0.146      5.317      0.202
Cl     -0.047      5.515      2.769
Na      0.068      5.403      5.523
Cl      0.069      5.403      8.153
Cl      2.730     -0.062     -0.099
Na      2.736     -0.023      2.723
Cl      2.745     -0.107      5.382
Na      2.757      0.041      8.126
Na      2.732      2.726     -0.049
Cl      2.737      2.728      2.663
Na      2.744      2.730      5.481
Cl      2.754      2.726      8.224
Cl      2.735      5.516     -0.099
Na      2.741      5.482      2.724
Cl      2.745      5.565      5.385
Na      2.753      5.409      8.130
Na      5.321      0.132      0.187
Cl      5.524     -0.062      2.752
Na      5.423      0.049      5.505
Cl      5.438      0.045      8.133
Cl      5.521      2.723     -0.107
Na      5.491      2.723      2.715
Cl      5.580      2.726      5.374
Na      5.439      2.726      8.118
Na      5.326      5.314      0.189
Cl      5.528      5.512      2.753
Na      5.423      5.403      5.507
Cl      5.435      5.409      8.135

* * *

(NaCl)4 clusters by shape (±1.7 kJ/mol)

| shape | neighbours per atom | length × width × height (Å) | energy above the lowest (kJ/mol) |
| --- | --- | --- | --- |
| flat sheet | 2.5 | 7.7 × 3.0 × 0.0 | 75 |
| cube | 3.0 | 2.9 × 2.9 × 2.9 | 0 |
| flat ring | 2.0 | 6.0 × 5.9 × 0.0 | 97 |

Lowest (Å):
atom,x,y,z
Na,0.135,0.155,0.150
Cl,-0.051,-0.022,2.762
Cl,-0.041,2.767,-0.048
Na,0.126,2.593,2.567
Cl,2.750,-0.021,-0.033
Na,2.563,0.162,2.580
Na,2.573,2.594,0.148
Cl,2.739,2.776,2.763

* * *

(NaF)5 clusters by shape (from a machine-learned potential, ±0.4 kcal/mol)

| shape | neighbours per atom | length × width × height (Å) | energy above the lowest (kcal/mol) |
| --- | --- | --- | --- |
| irregular | 2.8 | 3.6 × 3.5 × 3.4 | 0.0 |
| flat ring | 2.0 | 6.6 × 6.4 × 0.0 | 21.1 |
| flat sheet | 2.6 | 8.4 × 2.3 × 0.0 | 11.2 |

Lowest (Å):
Na 2.073 2.309 1.654
F 0.518 0.276 -1.712
Na 0.745 -0.802 0.115
F 1.859 3.376 -0.041
Na 0.390 2.374 -1.134
F -1.602 1.919 -0.371
Na -1.301 0.774 1.404
F 0.843 0.633 1.748
F -1.370 -1.076 0.324
Na -1.598 0.072 -1.458